Isomers (calculated, isolated molecules, 298.15 K)

C6H12N2O2 (±0.2 kcal/mol)

| isomer | enthalpy above the lowest of these (kcal/mol) |
| --- | --- |
| CC(=O)N[C@H]1N[C@H]1CCO | 5.0 |
| CC(=O)N[C@H]1N[C@@H]1CCO | 0.0 |

C11H14N2O3 (±0.7 kcal/mol)

| isomer | enthalpy above the lowest of these (kcal/mol) |
| --- | --- |
| CN(C[N+](=O)[O-])C(=O)CCc1ccccc1 | 76.5 |
| CC(=O)OCC(=O)N(C)Cc1ccncc1 | 17.0 |
| CN(COc1ccccc1)C(=O)CC(N)=O | 10.9 |
| CN(Cc1ccc(N)cc1)C(=O)CC(=O)O | 0.0 |

C6H11NS (±0.18 kcal/mol)

| isomer | enthalpy above the lowest of these (kcal/mol) |
| --- | --- |
| C=C(C)C/C(S)=N\C | 4.1 |
| C=C(C)C/C(S)=N/C | 0.0 |

C11H14ClF3N2O2S (±0.3 kcal/mol)

| isomer | enthalpy above the lowest of these (kcal/mol) |
| --- | --- |
| OC[C@H]1S[C@@H](OC(F)(F)F)CC[C@@]1(Cl)Cc1cn[nH]c1 | 2.2 |
| OC[C@H]1S[C@H](OC(F)(F)F)CC[C@@]1(Cl)Cc1cn[nH]c1 | 2.2 |
| OC[C@H]1S[C@H](OC(F)(F)F)CC[C@]1(Cl)Cc1cn[nH]c1 | 0.0 |
| OC[C@H]1S[C@@H](OC(F)(F)F)CC[C@]1(Cl)Cc1cn[nH]c1 | 0.0 |

C5H9ClO2 (±0.18 kcal/mol)

| isomer | enthalpy above the lowest of these (kcal/mol) |
| --- | --- |
| CO[C@H]1C[C@@H](Cl)CO1 | 0.4 |
| CO[C@H]1C[C@H](Cl)CO1 | 0.0 |

C11H12ClNO3 (±0.7 kcal/mol)

| isomer | enthalpy above the lowest of these (kcal/mol) |
| --- | --- |
| CC(=O)CC[C@H](Cl)c1ccc([N+](=O)[O-])cc1 | 71.2 |
| O=C(Cc1ccc(Cl)cc1)O/N=C/CCO | 50.7 |
| COC(=O)CN(C=O)Cc1ccc(Cl)cc1 | 10.2 |
| COC(=O)CC(=O)NCc1ccc(Cl)cc1 | 0.0 |

C16H20O5S2 (±0.3 kcal/mol)

| isomer | enthalpy above the lowest of these (kcal/mol) |
| --- | --- |
| COC(=O)[C@H]1CC[C@H](O)S[C@](Sc2ccccc2)(C(=O)OC)C1 | 0.7 |
| COC(=O)[C@H]1CC[C@@H](O)S[C@](Sc2ccccc2)(C(=O)OC)C1 | 0.4 |
| COC(=O)[C@H]1CC[C@@H](O)S[C@@](Sc2ccccc2)(C(=O)OC)C1 | 0.1 |
| COC(=O)[C@H]1CC[C@H](O)S[C@@](Sc2ccccc2)(C(=O)OC)C1 | 0.0 |

C13H15N5 (±0.8 kcal/mol)

| isomer | enthalpy above the lowest of these (kcal/mol) |
| --- | --- |
| C[C@H](c1nncc2cncnc12)[C@H]1[C@@H]2CCN[C@@H]21 | 31.1 |
| NCc1ccc(NC/N=N/c2ccccc2)nc1 | 14.4 |
| CCN(c1cn[nH]c1)c1cc(C#N)c(N)cc1C | 0.5 |
| c1ccc(NC[C@H]2CCc3ncnnc3C2)nc1 | 0.0 |